## Reaction thermochemistry, computed (isolated molecules, 298.15 K, ±0.8 kcal/mol)

reaction: heat of reaction (kcal/mol); Gibbs energy of reaction (kcal/mol)
- CC(C)(C)c1ccnc(C(C)(C)C)n1 + O[N+](=O)[O-] = CC(C)(C)c1cc([N+](=O)[O-])nc(C(C)(C)C)n1 + O: -29.5; -28.0
- CC(C)(C)c1ccnc(C(C)(C)C)n1 + ClCl = CC(C)(C)c1ncc(Cl)c(C(C)(C)C)n1 + Cl: -25.6; -24.9
- CC(C)(C)c1ccnc(C(C)(C)C)n1 + ClCl = CC(C)(C)c1nccc(C(C)(C)CCl)n1 + Cl: -30.1; -29.2
- CC(C)(C)c1ccnc(C(C)(C)C)n1 + ClCl = CC(C)(C)c1cc(Cl)nc(C(C)(C)C)n1 + Cl: -32.8; -32.1
- CC(C)(C)c1ccnc(C(C)(C)C)n1 + ClCl = CC(C)(C)c1ccnc(C(C)(C)CCl)n1 + Cl: -29.8; -29.0
- CC(C)(C)c1ccnc(C(C)(C)C)n1 + C = CC(C)C + Cc1nccc(C(C)(C)C)n1: 3.2; 0.5
- CC(C)(C)c1ccnc(C(C)(C)C)n1 + O[N+](=O)[O-] = CC(C)(C)c1ncc([N+](=O)[O-])c(C(C)(C)C)n1 + O: -22.4; -21.0
- CC(C)(C)c1ccnc(C=O)n1 + O = CC(C)(C)c1ccnc(C(O)O)n1: -9.2; 2.3
- CC(C)(C)c1ccnc(C=O)n1 + ClCl = CC(C)(C)c1nc(C=O)ncc1Cl + Cl: -24.2; -23.6
- CC(C)(C)c1ccnc(C=O)n1 + [H][H] = CC(C)(C)c1ccnc(CO)n1: -22.2; -13.5
- CC(C)(C)c1ccnc(C=O)n1 + O[N+](=O)[O-] = CC(C)(C)c1cc([N+](=O)[O-])nc(C=O)n1 + O: -25.5; -24.2
- CC(C)(C)c1ccnc(C=O)n1 + OO = CC(C)(C)c1ccnc(C(=O)O)n1 + O: -87.2; -85.5
- CC(C)(C)c1ccnc(C=O)n1 + NO = CC(C)(C)c1ccnc(C=NO)n1 + O: -16.0; -13.8
- CC(C)(C)c1ccnc(C=O)n1 + ClCl = CC(C)(CCl)c1ccnc(C=O)n1 + Cl: -29.0; -28.3